# Isomers (computed, gas phase, 298.15 K, ±1 kJ/mol)

## C13H16

isomer	relative enthalpy (kJ/mol)
C=C(C)[C@H]1C[C@@H]1c1ccc(C)cc1	0.0
C=C(C)[C@H]1C[C@H]1c1ccc(C)cc1	0.4

## C15H29N5O3S

isomer	relative enthalpy (kJ/mol)
CC[C@](C)(CO)[C@@H]1C[C@](CCO)(N[C@H](SC)n2nnc(OC)n2)C1	0.0
CC[C@](C)(CO)[C@@H]1C[C@@](CCO)(N[C@@H](SC)n2nnc(OC)n2)C1	2.7
CC[C@](C)(CO)[C@@H]1C[C@](CCO)(N[C@@H](SC)n2nnc(OC)n2)C1	2.9
CC[C@](C)(CO)[C@@H]1C[C@@](CCO)(N[C@H](SC)n2nnc(OC)n2)C1	12.7

## C8H16N2O4

isomer	relative enthalpy (kJ/mol)
N[C@H]1C[C@@H](NO)CC[C@@]1(CO)C(=O)O	0.0
N[C@H]1C[C@@H](NO)CC[C@]1(CO)C(=O)O	2.6
N[C@H]1C[C@H](NO)CC[C@]1(CO)C(=O)O	10.0
N[C@H]1C[C@H](NO)CC[C@@]1(CO)C(=O)O	10.1